Conformers, calculated (isolated molecules, atoms numbered as in the SMILES, hydrogens last, machine-learned potential, ±0.1 kcal/mol):

NNc1cc2ccccc2c2c1OC2:

conformer  shape                                relative energy (kcal/mol)
1          H15-N1-N2-C3 35°; N1-N2-C3-C4 22°    0.00
2          H15-N1-N2-C3 34°; N1-N2-C3-C4 -146°  0.72
3          H15-N1-N2-C3 91°; N1-N2-C3-C4 20°    1.08

NNc1cc2ncsc2cc1C(=O)Oc1cccc(C(N)=O)c1:

conformer  shape                                                                                                                                     relative energy (kcal/mol)
1          H24-N1-N2-C3 45°; N1-N2-C3-C4 15°; C10-C11-C12-O13 -177°; C11-C12-O14-C15 179°; C12-O14-C15-C16 126°; hydrogen bond N2-H···O13 1.91 Å     0.00
2          H24-N1-N2-C3 -73°; N1-N2-C3-C4 14°; C10-C11-C12-O13 -176°; C11-C12-O14-C15 -178°; C12-O14-C15-C16 -118°; hydrogen bond N2-H···O13 1.92 Å  0.54
3          H24-N1-N2-C3 72°; N1-N2-C3-C4 -13°; C10-C11-C12-O13 177°; C11-C12-O14-C15 -177°; C12-O14-C15-C16 -118°; hydrogen bond N2-H···O13 1.92 Å   0.60
4          H24-N1-N2-C3 -138°; N1-N2-C3-C4 16°; C10-C11-C12-O13 -175°; C11-C12-O14-C15 -179°; C12-O14-C15-C16 66°; hydrogen bond N2-H···O13 1.89 Å   0.72
5          H24-N1-N2-C3 103°; N1-N2-C3-C4 16°; C10-C11-C12-O13 -173°; C11-C12-O14-C15 180°; C12-O14-C15-C16 85°; hydrogen bond N2-H···O13 1.90 Å     0.95

NNc1cc[nH]c1O[C@@H]1OCN(C(=O)CF)C[C@H]1C(=O)O:

conformer  shape                                                                                                                           relative energy (kcal/mol)
1          H22-N1-N2-C3 82°; N1-N2-C3-C4 88°; N6-C7-O8-C9 113°; C7-O8-C9-O10 -94°; C11-N12-C13-O14 -158°; hydrogen bond N1-H···O20 2.25 Å  0.00
2          H22-N1-N2-C3 31°; N1-N2-C3-C4 34°; N6-C7-O8-C9 93°; C7-O8-C9-O10 -74°; C11-N12-C13-O14 16°                                      0.53
3          H22-N1-N2-C3 -89°; N1-N2-C3-C4 62°; N6-C7-O8-C9 83°; C7-O8-C9-O10 -75°; C11-N12-C13-O14 14°                                     1.31
4          H22-N1-N2-C3 80°; N1-N2-C3-C4 -2°; N6-C7-O8-C9 -60°; C7-O8-C9-O10 -54°; C11-N12-C13-O14 -158°                                   1.50
5          H22-N1-N2-C3 -87°; N1-N2-C3-C4 -120°; N6-C7-O8-C9 -117°; C7-O8-C9-O10 -165°; C11-N12-C13-O14 -5°                                3.87